Computed enthalpies of homolysis of CN(C)CC(=O)CC=[N+]=[N-] (isolated molecules, 298.15 K, machine-learned potential, ±0.5 kcal/mol)

{"bond": "C-N", "radicals_formed": "[CH3] + C[N]CC(=O)CC=[N+]=[N-]", "enthalpy_of_homolysis_kcal_per_mol": 79.7}
{"bond": "C-N", "radicals_formed": "C[N]C + [CH2]C(=O)CC=[N+]=[N-]", "enthalpy_of_homolysis_kcal_per_mol": 74.2}
{"bond": "C-C", "radicals_formed": "[CH2]N(C)C + [N-]=[N+]=CC[C]=O", "enthalpy_of_homolysis_kcal_per_mol": 76.1}
{"bond": "C-C", "radicals_formed": "CN(C)C[C]=O + [CH2]C=[N+]=[N-]", "enthalpy_of_homolysis_kcal_per_mol": 64.7}
{"bond": "C-C", "radicals_formed": "[CH2]C(=O)CN(C)C + [CH]=[N+]=[N-]", "enthalpy_of_homolysis_kcal_per_mol": 80.3}
{"bond": "C-H", "radicals_formed": "[CH2]N(C)CC(=O)CC=[N+]=[N-] + [H]", "enthalpy_of_homolysis_kcal_per_mol": 93.0}
{"bond": "C-H", "radicals_formed": "CN(C)[CH]C(=O)CC=[N+]=[N-] + [H]", "enthalpy_of_homolysis_kcal_per_mol": 79.3}
{"bond": "C-H", "radicals_formed": "CN(C)CC(=O)[CH]C=[N+]=[N-] + [H]", "enthalpy_of_homolysis_kcal_per_mol": 73.4}
{"bond": "C-H", "radicals_formed": "CN(C)CC(=O)C[C]=[N+]=[N-] + [H]", "enthalpy_of_homolysis_kcal_per_mol": 96.3}